**Bond dissociation enthalpy by substituent (calculated, gas phase, 298.15 K, machine-learned potential, ±0.5 kcal/mol)**

substituent	molecule	product	bond dissociation enthalpy (kcal/mol)
carboxy	O=C(O)C1CCN(C2CC2)C1	O=C(O)C1[CH]N(C2CC2)CC1 + [H]	90.6
cyano	N#CC1CCN(C2CC2)C1	N#CC1[CH]N(C2CC2)CC1 + [H]	91.7
acetamido	CC(=O)NC1CCN(C2CC2)C1	CC(=O)NC1[CH]N(C2CC2)CC1 + [H]	90.5
benzyl	c1ccc(CC2CCN(C3CC3)C2)cc1	[CH]1C(Cc2ccccc2)CCN1C1CC1 + [H]	92.5
methylsulfonyl	CS(=O)(=O)C1CCN(C2CC2)C1	CS(=O)(=O)C1[CH]N(C2CC2)CC1 + [H]	89.1

substituent	molecule	product	bond dissociation enthalpy (kcal/mol)
nitro	Cc1cccc(C(=O)C[N+](=O)[O-])c1	Cc1cccc(C(=O)[CH][N+](=O)[O-])c1 + [H]	97.9
cyclopropyl	Cc1cccc(C(=O)CC2CC2)c1	Cc1cccc(C(=O)[CH]C2CC2)c1 + [H]	87.9
hydroxymethyl	Cc1cccc(C(=O)CCO)c1	Cc1cccc(C(=O)[CH]CO)c1 + [H]	94.0
bromo	Cc1cccc(C(=O)CBr)c1	Cc1cccc(C(=O)[CH]Br)c1 + [H]	91.8
aminomethyl	Cc1cccc(C(=O)CCN)c1	Cc1cccc(C(=O)[CH]CN)c1 + [H]	93.5